**Computed bonds broken and formed (isolated molecules, 298.15 K, bond dissociation enthalpies in kJ/mol, from a machine-learned potential, ±1.9 kJ/mol)**

COCNCCO + hydrogen sulfide (S) → COCNCS + methanol (CO): ΔH 33 kJ/mol
  broken: C-C in COCNCCO 349, S-H in hydrogen sulfide (S) 380
  formed: C-S in COCNCS 294, C-H in methanol (CO) 402

CCC=CF + bromine (BrBr) → bromomethane (CBr) + FC=CCBr: ΔH -20 kJ/mol
  broken: C-C in CCC=CF 314, Br-Br in bromine (BrBr) 192
  formed: C-Br in bromomethane (CBr) 294, C-Br in FC=CCBr 232

COC(C)CCN + chlorine (ClCl) → NCCl + COC(C)CCl: ΔH -112 kJ/mol
  broken: C-C in COC(C)CCN 347, Cl-Cl in chlorine (ClCl) 242
  formed: C-Cl in NCCl 343, C-Cl in COC(C)CCl 358

C=CCN=CCCO + hydrogen peroxide (OO) → water (O) + C=CCN=C(O)CCO: ΔH -319 kJ/mol
  broken: H-C in C=CCN=CCCO 407, O-O in hydrogen peroxide (OO) 210
  formed: H-O in water (O) 496, C-O in C=CCN=C(O)CCO 440

O=C(O)C=CCl + hydrogen peroxide (OO) → water (O) + O=C(O)C=C(O)Cl: ΔH -322 kJ/mol
  broken: H-C in O=C(O)C=CCl 460, O-O in hydrogen peroxide (OO) 210
  formed: H-O in water (O) 496, C-O in O=C(O)C=C(O)Cl 496

N#Cc1nc[nH]n1 + water (O) → Oc1nc[nH]n1 + hydrogen cyanide (C#N): ΔH 30 kJ/mol
  broken: C-C in N#Cc1nc[nH]n1 566, O-H in water (O) 496
  formed: C-O in Oc1nc[nH]n1 504, C-H in hydrogen cyanide (C#N) 528

COC(=O)c1nnns1 + chloromethane (CCl) → CCOC(=O)c1nnns1 + hydrogen chloride (Cl): ΔH -45 kJ/mol
  broken: C-H in COC(=O)c1nnns1 418, C-Cl in chloromethane (CCl) 350
  formed: C-C in CCOC(=O)c1nnns1 382, H-Cl in hydrogen chloride (Cl) 431